Calculated geometry (isolated molecules, Å, at the energy minimum):

39
C12H22N2O2S
H -0.7502 0.7216 1.5503
N 2.9734 0.8062 2.6275
C -2.0616 0.4486 -0.1044
H -0.6088 0.4321 -2.4100
C 4.2075 0.9657 1.8370
H -1.4010 -2.2713 -0.4748
H 0.6062 1.2166 -0.4482
O -3.6665 -1.2403 0.3368
C -4.4206 -0.1884 0.8614
H 1.0645 1.5902 2.2260
H -4.7728 -0.4680 1.8495
H 1.7949 -0.5728 -1.5552
C 0.5344 0.1956 -0.0608
H -1.9809 -1.3363 -3.3279
H 0.7396 -1.7862 -0.8826
H -1.8154 1.1696 -0.8821
H 3.9077 1.3736 -0.2901
H -5.2609 0.0573 0.2083
C -2.0639 -1.8974 -1.2552
H -0.8328 -2.5639 -2.8492
H 2.9733 1.4893 3.3729
C 3.8112 1.8917 0.6636
H -0.9170 -0.9468 1.0843
H 4.9922 1.3892 2.4591
S -3.3016 1.2605 0.9677
H 4.3776 2.8192 0.6328
H -3.5054 -0.3213 -1.4995
C 1.9328 1.1812 1.7018
H 0.3999 -0.6155 -3.3551
N 1.6571 0.0396 0.8664
C -1.2854 -1.6211 -2.5342
C -0.8036 0.0645 0.6827
H -2.7859 -2.6922 -1.4468
C -2.8531 -0.7254 -0.7124
H 4.5384 -0.0012 1.4687
C -0.1794 -0.5709 -2.4321
H 1.5416 -0.7749 1.4564
O 2.4467 2.2330 0.9056
C 0.7677 -0.7511 -1.2382

Structure: C1CC[C@H]2OCS[C@H]2C[C@@H](N[C@H]2NCCO2)C1

24
C8H14OS
H -1.8827 -1.6637 1.0579
S 1.0959 2.6641 0.3254
O 0.8074 0.6018 -1.3806
H -1.5864 0.6732 1.8342
H 0.4803 -1.8765 -1.8797
H 2.6661 1.3254 -0.8912
C -1.9716 -0.8438 0.3379
H -1.3628 1.2139 0.1785
C 0.8521 -0.4102 -0.3757
H 0.6603 1.6498 2.4144
H -3.0337 -0.6103 0.2541
C 0.2862 0.0849 0.9590
H -1.5778 -0.5108 -1.7503
H 0.4302 -0.7367 1.6714
C 0.0712 -1.5968 -0.9085
H 1.9043 -0.6935 -0.2286
H 0.2307 -2.4384 -0.2289
H 1.6538 2.3415 -1.9531
C 1.6493 1.6826 -1.0890
C -1.2092 0.3714 0.8544
C -1.4202 -1.2966 -1.0093
H 2.1200 0.9779 1.6820
H -1.9506 -2.1831 -1.3592
C 1.0873 1.2741 1.4851

Structure: C1CC[C@H]2OCSC[C@H]2C1

24
C8H14OS
C 1.6982 -0.2158 0.4132
H 0.5973 0.6256 -1.2271
H -0.0743 -0.5501 -3.0615
C -0.7994 -0.3007 0.1081
H -0.9238 1.8222 0.4292
H 1.6401 1.9072 0.7564
H 2.6437 -0.1860 -0.1284
O 0.7768 -1.4141 -1.4040
C -1.9346 -0.3336 -0.9065
C 0.2050 0.9664 2.0480
H -1.8988 0.8738 1.5383
H -0.8401 -1.2182 0.7032
S -1.8268 -1.7782 -1.9876
C 1.5549 0.9860 1.3404
H -2.9013 -0.3884 -0.4064
H 0.0945 1.8428 2.6878
H 1.6857 -1.1411 0.9947
H 0.1874 -2.3145 -3.1092
H -1.9226 0.5747 -1.5151
H 0.1512 0.0877 2.6968
C -0.9311 0.9084 1.0332
H 2.3696 0.9958 2.0647
C 0.5615 -0.2705 -0.5858
C -0.1131 -1.4794 -2.4827

Structure: C1CC[C@H]2OCSC[C@@H]2C1

27
C9H16OS
H -1.1421 3.3330 0.6492
C -0.4991 -1.1850 1.5164
C -0.4389 2.5283 0.4296
H -0.4050 -1.0008 2.5912
H -1.5677 -1.2882 1.3106
H 1.7792 -2.8816 -1.5543
C 0.0292 0.0550 0.7936
H 1.2543 -2.4548 1.2359
C 0.6517 1.1842 -1.3752
S -0.3292 -3.1883 -0.4095
H 0.3883 -2.2108 -2.4427
H -0.1480 -3.2700 1.9219
H 1.6513 1.4256 -1.0031
C 0.2162 -0.1130 -0.7135
H 0.7425 1.0166 -2.4493
H 1.0260 0.2886 1.1866
O 1.2595 -1.0634 -0.9490
C -0.2992 2.3353 -1.0745
H -1.2830 2.1226 -1.5034
H -1.9024 0.9862 0.7178
C 0.1678 -2.5196 1.1981
H 0.5276 2.8248 0.8474
H -0.7163 -0.4707 -1.1653
H 0.0622 3.2481 -1.5495
C -0.9010 1.2350 1.0863
H -0.9909 1.3614 2.1672
C 0.8669 -2.2983 -1.4626

Structure: C1CC[C@H]2OCSCC[C@@H]2C1

38
C13H22O3
C 2.1844 -0.7506 1.0201
H -1.9246 1.6697 0.9816
H 2.8389 -2.7841 0.9991
C -0.1201 1.4376 -2.4665
O 1.1009 -2.7495 0.0028
H -2.3836 0.6182 -0.6626
H 0.8390 0.9145 -2.4094
H -0.9569 -0.4270 -3.1191
H 0.2346 3.3744 -1.5672
C -1.7007 -0.0938 -1.1289
C -1.2597 0.4206 -2.5004
H -0.6831 -1.4383 1.7792
H -1.2523 2.6263 -1.0390
C 0.0115 0.7021 0.6855
H -1.2841 0.8815 2.4478
C 0.5494 1.9241 -0.0773
H -2.1261 0.8677 -2.9926
H -0.1053 1.9816 -3.4109
H 1.5925 1.7523 -0.3624
C -0.9506 -1.6288 0.7415
H -0.7126 -3.2674 -0.6458
H 1.6663 1.1039 1.9658
H 1.4382 -2.5185 2.0352
H 2.4284 -0.4853 -0.0121
C -0.2744 -2.9163 0.2887
H -0.4090 -3.6999 1.0428
C -0.2124 2.4171 -1.2988
H -2.2930 -0.9965 -1.2929
O -0.3745 2.6129 1.9730
H 0.2736 -0.8033 -0.7824
C -1.0192 1.4277 1.5425
H -2.0318 -1.7815 0.7341
O 0.6016 2.9572 0.9102
H 0.7247 -0.2450 2.5111
C 1.8899 -2.2528 1.0722
C 1.1495 0.2114 1.6142
H 3.1077 -0.6145 1.5888
C -0.5569 -0.4476 -0.1678

Structure: C1CC[C@H]2OOC[C@]23CCCOCC[C@H]3C1

38
C13H22O3
C 1.1457 -1.7048 -0.3425
H -1.3727 0.5041 0.0830
H 3.1320 2.0166 0.3985
H 1.5963 3.8554 -0.1967
H 1.6447 1.9022 1.3200
C 1.8783 0.4262 -0.2308
C -0.4523 1.3682 -1.5879
C 2.0604 1.8280 0.3149
H 0.2095 -2.4196 2.1518
C 0.5863 -0.3506 0.0918
H -3.1792 -1.1169 -0.2215
O 2.4239 -1.7770 0.2687
H 1.3371 -0.2726 2.1041
C -0.3813 -1.5064 2.2449
H 0.5799 -2.5608 0.0127
H -0.1673 0.5952 1.8662
H -2.2898 -2.4592 2.4277
H -2.8552 -2.5338 -1.2215
O 2.9145 -0.3768 0.3229
H 1.2463 -1.7524 -1.4312
C -1.4256 -0.9499 -1.4572
C 0.3627 -0.3288 1.6177
H -2.0295 -0.4782 -2.2373
C -0.6753 0.1460 -0.6820
C -2.3847 -1.7659 -0.6058
H -0.5976 2.7179 0.0839
H -0.7370 -1.6189 -1.9730
C -0.0549 2.6622 -0.8656
H -0.4603 -1.3075 3.3169
O -1.7538 -2.4365 0.4660
C 1.4351 2.8597 -0.6132
H -0.4050 3.5053 -1.4643
H 1.9601 2.8356 -1.5726
C -1.7803 -1.7893 1.7312
H -1.4073 1.5521 -2.0839
H 2.0033 0.4531 -1.3203
H 0.2588 1.1451 -2.3885
H -2.3657 -0.8668 1.6730

Structure: C1CC[C@H]2OOC[C@@]23CCCOCC[C@@H]3C1